# Torsional profiles (calculated, gas phase, the rest relaxed at each angle, atoms numbered as in the SMILES, hydrogens last, ±0.4 kJ/mol)

## CC/C(C)=N/O

C1-C2-C3-C4 angle (degrees)	relative energy (kJ/mol)
0	15
60	0
120	10
180	0
240	10
300	0

## CC(=O)Nc1ccc([SiH3])s1

C2-N4-C5-C6 angle (degrees)	relative energy (kJ/mol)
0	4
60	12
120	13
180	0
240	13
300	12

## CC(=O)c1ccc(-c2ccc(C)cc2)o1

C6-C7-C8-C9 angle (degrees)	relative energy (kJ/mol)
0	0
60	11
120	11
180	0
240	11
300	11

## CN(C)C1=NCCO1

C1-N2-C4-N5 angle (degrees)	relative energy (kJ/mol)
0	1
60	20
120	8
180	4
240	8
300	20